Isomers (calculated, gas phase, 298.15 K)

**C10H10F3NSi (±0.2 kcal/mol)**

isomer	relative enthalpy (kcal/mol)
FC(F)(F)c1ccc(/N=C\C=C/[SiH3])cc1	4.5
FC(F)(F)c1ccc(/N=C\C=C\[SiH3])cc1	2.5
FC(F)(F)c1ccc(/N=C/C=C\[SiH3])cc1	1.4
FC(F)(F)c1ccc(/N=C/C=C/[SiH3])cc1	0.0

**C5H8O2Si (±0.18 kcal/mol)**

isomer	relative enthalpy (kcal/mol)
O=C(O)/C=C\C=C/[SiH3]	3.5
O=C(O)/C=C/C=C\[SiH3]	1.7
O=C(O)/C=C/C=C/[SiH3]	0.0

**C4H9BO5S (±0.2 kcal/mol)**

isomer	relative enthalpy (kcal/mol)
CS(=O)(=O)C/C(O)=C\B(O)O	1.0
CS(=O)(=O)C/C(O)=C/B(O)O	0.0

**C14H21N3O (±0.3 kcal/mol)**

isomer	relative enthalpy (kcal/mol)
C=C[C@]1(Oc2ccnnc2)CC[C@@H](CN(C)C)C1	0.2
C=C[C@]1(Oc2ccnnc2)CC[C@H](CN(C)C)C1	0.0

**C9H12O2S (±0.5 kcal/mol)**

isomer	relative enthalpy (kcal/mol)
C=C(C#CC)CO/C=C/[S@](C)=O	96.7
C=CC[C@H](C=C)S/C=C/C(=O)O	34.9
C=CC[C@](O)(OC)c1cccs1	31.2
C[S@](=O)C[C@H](O)c1ccccc1	23.3
CS[C@H](O)COc1ccccc1	20.5
C=C(C)CC(O)(O)c1cccs1	17.4
C=C(C)C(O)(O)Cc1cccs1	17.3
CC[C@H](O)C(=O)Cc1cccs1	13.2
CO[C@](O)(CS)c1ccccc1	10.6
CSC(O)(O)Cc1ccccc1	4.0
CC[C@H](OC(C)=O)c1cccs1	1.0
Cc1ccc(CC(O)(O)S)cc1	0.0

**C11H16N2O2S (±0.3 kcal/mol)**

isomer	relative enthalpy (kcal/mol)
O=C(C[C@H]1CCS[C@H]1CCO)c1cnc[nH]1	0.3
O=C(C[C@H]1CCS[C@@H]1CCO)c1cnc[nH]1	0.0

**C10H10O (±0.2 kcal/mol)**

isomer	relative enthalpy (kcal/mol)
C#C/C(=C/C=C)C(=O)CC=C	2.9
C#C/C(=C\C=C)C(=O)CC=C	0.0

**C5H8BrNO (±0.18 kcal/mol)**

isomer	relative enthalpy (kcal/mol)
CN(/C=C\C=O)CBr	5.8
CN(/C=C/C=O)CBr	0.0